**Vibrations (calculated, gas phase, harmonic)**

CP(C)n1nnc(CCNc2ccccc2)n1, C11H16N5P

Harmonic vibrations (cm^-1): 31, 47, 49, 69, 87, 95, 120, 155, 193, 210, 217, 254, 255, 286, 320, 339, 382, 390, 416, 434, 453, 512, 535, 574, 625, 686, 700, 704, 707, 731, 760, 765, 808, 832, 840, 885, 887, 898, 911, 969, 975, 980, 991, 1009, 1023, 1046, 1054, 1096, 1103, 1122, 1171, 1182, 1202, 1208, 1232, 1269, 1292, 1294, 1318, 1333, 1345, 1361, 1368, 1385, 1431, 1455, 1467, 1468, 1469, 1478, 1484, 1504, 1531, 1553, 1559, 1635, 1654, 3034, 3036, 3055, 3061, 3107, 3121, 3126, 3127, 3141, 3141, 3162, 3182, 3189, 3206, 3213, 3622
Zero-point energy: 704 kJ/mol
Entropy at 298.15 K (vibrations below 60 cm^-1 counted as 60): 547.3 J/(mol K)
Rotational constants (GHz): 0.557, 0.406, 0.292

C=C(C)COC(=O)CP(C)C, C8H15O2P

Harmonic vibrations (cm^-1): 28, 43, 49, 82, 128, 140, 178, 198, 210, 221, 244, 256, 268, 326, 371, 399, 448, 540, 586, 676, 708, 725, 727, 784, 797, 843, 851, 922, 926, 930, 956, 974, 984, 1003, 1044, 1061, 1086, 1142, 1214, 1262, 1294, 1321, 1329, 1336, 1398, 1418, 1454, 1461, 1461, 1467, 1480, 1480, 1485, 1502, 1507, 1713, 1774, 3027, 3034, 3034, 3048, 3078, 3100, 3113, 3115, 3124, 3130, 3130, 3135, 3143, 3146, 3236
Zero-point energy: 573 kJ/mol
Entropy at 298.15 K (vibrations below 60 cm^-1 counted as 60): 491.8 J/(mol K)
Rotational constants (GHz): 1.862, 0.488, 0.432

CC(=O)OCC[C@@H](C)C#N, C7H11NO2

Harmonic vibrations (cm^-1): 33, 43, 55, 85, 122, 164, 216, 240, 264, 306, 336, 437, 502, 541, 585, 614, 661, 751, 832, 893, 914, 975, 1022, 1032, 1073, 1090, 1119, 1142, 1168, 1249, 1275, 1306, 1334, 1374, 1389, 1408, 1422, 1431, 1480, 1486, 1488, 1500, 1505, 1510, 1800, 2288, 3049, 3050, 3066, 3067, 3085, 3110, 3132, 3138, 3142, 3146, 3183
Zero-point energy: 458 kJ/mol
Entropy at 298.15 K (vibrations below 60 cm^-1 counted as 60): 445.6 J/(mol K)
Rotational constants (GHz): 2.360, 0.691, 0.644

C#CCc1ccnc(C(C)(C)C)n1, C11H14N2

Harmonic vibrations (cm^-1): 24, 32, 109, 120, 181, 184, 223, 271, 276, 284, 304, 314, 338, 353, 377, 421, 449, 515, 558, 623, 636, 646, 664, 738, 826, 831, 847, 903, 954, 956, 960, 967, 996, 1008, 1008, 1051, 1054, 1117, 1197, 1220, 1233, 1247, 1256, 1290, 1321, 1344, 1393, 1401, 1418, 1440, 1459, 1470, 1482, 1491, 1495, 1505, 1508, 1531, 1616, 1621, 2181, 3030, 3032, 3040, 3055, 3093, 3103, 3105, 3116, 3127, 3129, 3132, 3170, 3224, 3463
Zero-point energy: 592 kJ/mol
Entropy at 298.15 K (vibrations below 60 cm^-1 counted as 60): 468.7 J/(mol K)
Rotational constants (GHz): 1.892, 0.439, 0.387